**Reaction enthalpies from bond strengths, computed (gas phase, 298.15 K, bond dissociation enthalpies in kJ/mol, ±2 kJ/mol)**

CS(=O)(=O)CC#COc1ccccc1 + hydrogen chloride (Cl) -> CS(=O)(=O)CCl + phenoxyacetylene (C#COc1ccccc1)
Broken: C-C in CS(=O)(=O)CC#COc1ccccc1 501.6, Cl-H in hydrogen chloride (Cl) 431.1
Formed: C-Cl in CS(=O)(=O)CCl 344.8, C-H in phenoxyacetylene (C#COc1ccccc1) 528.4
ΔH = 932.7 - 873.2 = 59.5 kJ/mol

CSC#CCCCl + hydrogen ([H][H]) -> methylthioacetylene (C#CSC) + chloroethane (CCCl)
Broken: C-C in CSC#CCCCl 465.8, H-H in hydrogen ([H][H]) 435.4
Formed: C-H in methylthioacetylene (C#CSC) 504.7, C-H in chloroethane (CCCl) 424.7
ΔH = 901.2 - 929.4 = -28.2 kJ/mol

CSC#CCc1ccncc1 + chloromethane (CCl) -> methane (C) + CSC#CCc1ccnc(Cl)c1
Broken: H-C in CSC#CCc1ccncc1 445.5, C-Cl in chloromethane (CCl) 349.7
Formed: H-C in methane (C) 438.0, C-Cl in CSC#CCc1ccnc(Cl)c1 389.4
ΔH = 795.2 - 827.4 = -32.2 kJ/mol